## Computed conformers (isolated molecules, atoms numbered as in the SMILES, hydrogens last, ±0.1 kcal/mol)

### O=C(O)N(Oc1ccccc1)OC(F)(F)F

| conformer | shape | relative energy (kcal/mol) |
| --- | --- | --- |
| 1 | O1-C2-O3-H17 0°; O1-C2-N4-O5 -144°; C2-N4-O5-C6 -128°; N4-O5-C6-C7 24°; C2-N4-O12-C13 127° | 0.00 |
| 2 | O1-C2-O3-H17 1°; O1-C2-N4-O5 33°; C2-N4-O5-C6 -124°; N4-O5-C6-C7 -161°; C2-N4-O12-C13 129° | 0.13 |
| 3 | O1-C2-O3-H17 -171°; O1-C2-N4-O5 157°; C2-N4-O5-C6 136°; N4-O5-C6-C7 -28°; C2-N4-O12-C13 -126° | 0.40 |

### O=C(O)N(Oc1ccccc1)c1ccccc1

| conformer | shape | relative energy (kcal/mol) |
| --- | --- | --- |
| 1 | O1-C2-O3-H18 -1°; O1-C2-N4-O5 -173°; C2-N4-O5-C6 -98°; N4-O5-C6-C7 175°; C2-N4-C12-C13 17° | 0.00 |
| 2 | O1-C2-O3-H18 1°; O1-C2-N4-O5 171°; C2-N4-O5-C6 102°; N4-O5-C6-C7 5°; C2-N4-C12-C13 -29° | 0.02 |
| 3 | O1-C2-O3-H18 -175°; O1-C2-N4-O5 170°; C2-N4-O5-C6 120°; N4-O5-C6-C7 -2°; C2-N4-C12-C13 -44° | 0.80 |
| 4 | O1-C2-O3-H18 0°; O1-C2-N4-O5 17°; C2-N4-O5-C6 -112°; N4-O5-C6-C7 176°; C2-N4-C12-C13 -124° | 1.82 |

### O=C(O)N(Oc1ccccc1)c1cccs1

| conformer | shape | relative energy (kcal/mol) |
| --- | --- | --- |
| 1 | O1-C2-O3-H17 0°; O1-C2-N4-O5 -174°; C2-N4-O5-C6 -97°; N4-O5-C6-C7 176°; C2-N4-C12-C13 -175° | 0.00 |
| 2 | O1-C2-O3-H17 0°; O1-C2-N4-O5 -173°; C2-N4-O5-C6 -95°; N4-O5-C6-C7 173°; C2-N4-C12-C13 -175° | 0.01 |
| 3 | O1-C2-O3-H17 1°; O1-C2-N4-O5 173°; C2-N4-O5-C6 96°; N4-O5-C6-C7 -175°; C2-N4-C12-C13 -15° | 0.74 |
| 4 | O1-C2-O3-H17 175°; O1-C2-N4-O5 -171°; C2-N4-O5-C6 -115°; N4-O5-C6-C7 -174°; C2-N4-C12-C13 -162° | 1.11 |
| 5 | O1-C2-O3-H17 175°; O1-C2-N4-O5 -170°; C2-N4-O5-C6 -117°; N4-O5-C6-C7 3°; C2-N4-C12-C13 36° | 1.78 |

### O=C(O)N(S)C1CCC1

| conformer | shape | relative energy (kcal/mol) |
| --- | --- | --- |
| 1 | O1-C2-O3-H10 1°; O1-C2-N4-S5 -177°; C2-N4-S5-H11 -88°; C2-N4-C6-C7 -127° | 0.00 |
| 2 | O1-C2-O3-H10 -178°; O1-C2-N4-S5 164°; C2-N4-S5-H11 -79°; C2-N4-C6-C7 -59° | 2.10 |
| 3 | O1-C2-O3-H10 1°; O1-C2-N4-S5 8°; C2-N4-S5-H11 76°; C2-N4-C6-C7 60° | 2.23 |
| 4 | O1-C2-O3-H10 -1°; O1-C2-N4-S5 -5°; C2-N4-S5-H11 82°; C2-N4-C6-C7 60° | 3.33 |
| 5 | O1-C2-O3-H10 0°; O1-C2-N4-S5 0°; C2-N4-S5-H11 0°; C2-N4-C6-C7 -56° | 5.51 |

18
O=C(O)N(S)C1CCC1 conformer 1, 0.00 kcal/mol
O 2.5029 -1.2826 -0.0258
C 2.0624 -0.5350 -0.8678
O 2.7733 -0.1498 -1.9441
N 0.8040 0.0166 -0.8346
S 0.2103 0.9903 -2.0829
C -0.0416 -0.2654 0.3200
C -1.4553 -0.8325 0.1137
C -1.8817 -0.0141 1.3552
C -0.6545 0.8970 1.1181
H 3.6170 -0.6060 -1.8521
H 0.6557 2.1801 -1.6454
H 0.5416 -0.9139 0.9668
H -1.5710 -1.9132 0.1300
H -1.9073 -0.4230 -0.7888
H -2.8622 0.4521 1.3339
H -1.7767 -0.5931 2.2704
H -0.9162 1.7225 0.4570
H -0.1008 1.2701 1.9763

18
O=C(O)N(S)C1CCC1 conformer 2, 2.10 kcal/mol
O -0.9914 -1.9545 -1.3463
C 0.0150 -1.3977 -1.6901
O 0.6091 -1.6609 -2.8617
N 0.6161 -0.4097 -0.9051
S 2.2071 0.0756 -1.1771
C 0.0264 -0.1807 0.4144
C -1.4542 0.2261 0.4892
C -1.0667 1.1772 1.6424
C 0.3876 1.1355 1.1190
H 1.4157 -1.1311 -2.9348
H 2.8707 -0.9390 -0.5847
H 0.2198 -1.0415 1.0595
H -2.1760 -0.5629 0.6682
H -1.7334 0.7802 -0.4058
H -1.5527 2.1474 1.6850
H -1.1573 0.6892 2.6108
H 0.5570 1.9215 0.3842
H 1.2070 1.1254 1.8329

18
O=C(O)N(S)C1CCC1 conformer 3, 2.23 kcal/mol
O -2.6368 -0.6040 -2.0423
C -1.8951 -0.5201 -1.0978
O -2.1592 -1.0957 0.0991
N -0.6909 0.1458 -1.0636
S -0.2982 1.1029 -2.4021
C 0.0257 0.3551 0.1968
C 0.4768 -0.8654 1.0220
C 1.7628 -0.0809 1.3553
C 1.4994 0.7761 0.0974
H -2.9988 -1.5503 -0.0295
H -1.1060 2.1498 -2.1553
H -0.5314 1.0528 0.8275
H 0.6859 -1.7049 0.3601
H -0.1684 -1.1896 1.8313
H 1.6500 0.5010 2.2679
H 2.6970 -0.6332 1.3968
H 1.9580 0.3231 -0.7801
H 1.7292 1.8374 0.1168

18
O=C(O)N(S)C1CCC1 conformer 4, 3.33 kcal/mol
O 2.0460 -2.2974 1.1205
C 1.4235 -1.3291 0.7662
O 1.5858 -0.1118 1.3392
N 0.4808 -1.3008 -0.2337
S 0.2662 -2.7306 -1.1195
C -0.3674 -0.1486 -0.5452
C 0.2210 1.2130 -0.9610
C -1.0196 1.8571 -0.2964
C -1.2119 0.5628 0.5307
H 2.2481 -0.2575 2.0239
H -0.5555 -3.3757 -0.2749
H -1.0283 -0.4991 -1.3335
H 1.1253 1.4427 -0.4069
H 0.3828 1.3753 -2.0239
H -1.8282 2.0009 -1.0102
H -0.8624 2.7782 0.2567
H -0.6837 0.6253 1.4769
H -2.2225 0.1952 0.6909

### O=C(O)N(S)CO

| conformer | shape | relative energy (kcal/mol) |
| --- | --- | --- |
| 1 | O1-C2-O3-H8 0°; O1-C2-N4-S5 -164°; C2-N4-S5-H9 82°; C2-N4-C6-O7 -70°; N4-C6-O7-H12 73° | 0.00 |
| 2 | O1-C2-O3-H8 178°; O1-C2-N4-S5 -162°; C2-N4-S5-H9 79°; C2-N4-C6-O7 -69°; N4-C6-O7-H12 74° | 0.65 |
| 3 | O1-C2-O3-H8 -2°; O1-C2-N4-S5 -10°; C2-N4-S5-H9 -82°; C2-N4-C6-O7 74°; N4-C6-O7-H12 -76° | 1.94 |
| 4 | O1-C2-O3-H8 0°; O1-C2-N4-S5 -174°; C2-N4-S5-H9 88°; C2-N4-C6-O7 -92°; N4-C6-O7-H12 -172° | 3.62 |
| 5 | O1-C2-O3-H8 -1°; O1-C2-N4-S5 5°; C2-N4-S5-H9 81°; C2-N4-C6-O7 -83°; N4-C6-O7-H12 -159° | 4.44 |

12
O=C(O)N(S)CO conformer 1, 0.00 kcal/mol
O 0.3658 1.3101 -1.2436
C 0.8361 0.7603 -0.2707
O 1.8551 1.2594 0.4402
N 0.3749 -0.4469 0.1931
S 0.7429 -1.0404 1.7364
C -0.7840 -0.9708 -0.5237
O -1.9483 -0.2365 -0.2764
H 2.0840 2.0886 0.0055
H -0.1867 -0.3654 2.4345
H -0.9507 -1.9789 -0.1628
H -0.5380 -0.9758 -1.5838
H -1.8512 0.5962 -0.7488

12
O=C(O)N(S)CO conformer 2, 0.65 kcal/mol
O 1.9724 -0.0746 0.0955
C 1.0661 -0.0850 -0.6969
O 1.2209 -0.5129 -1.9502
N -0.2067 0.3746 -0.3486
S -1.5700 -0.0284 -1.2609
C -0.3705 0.6961 1.0665
O -0.3448 -0.4405 1.8802
H 0.3677 -0.4733 -2.4067
H -1.7821 -1.2792 -0.8073
H -1.3451 1.1581 1.1799
H 0.4197 1.3944 1.3319
H 0.5725 -0.7293 1.9166

12
O=C(O)N(S)CO conformer 3, 1.94 kcal/mol
O 1.5053 1.5243 1.0870
C 1.0056 0.7494 0.3188
O 1.7286 -0.1632 -0.3856
N -0.3331 0.6364 0.0140
S -1.4460 1.4986 0.9553
C -0.8055 -0.4621 -0.8177
O -0.8326 -1.6913 -0.1443
H 2.6450 0.0078 -0.1419
H -1.5336 0.6443 1.9884
H -0.1784 -0.5098 -1.7047
H -1.8279 -0.2296 -1.0917
H 0.0728 -2.0048 -0.0775

12
O=C(O)N(S)CO conformer 4, 3.62 kcal/mol
O 2.0311 -0.3581 -0.2178
C 0.9856 -0.9130 0.0141
O 0.9019 -2.1437 0.5433
N -0.2538 -0.3725 -0.2684
S -1.7109 -1.1065 0.1905
C -0.2977 1.0116 -0.6524
O -0.5011 1.7758 0.5220
H 1.8167 -2.4228 0.6615
H -1.8311 -0.5532 1.4081
H 0.6514 1.2551 -1.1240
H -1.1272 1.1409 -1.3468
H -0.6647 2.6864 0.2698

### O=C(O)N(S)c1ccc([N+](=O)[O-])cc1

| conformer | shape | relative energy (kcal/mol) |
| --- | --- | --- |
| 1 | O1-C2-O3-H15 1°; O1-C2-N4-S5 -176°; C2-N4-S5-H16 -94°; C2-N4-C6-C7 48°; C8-C9-N10-O11 -1° | 0.00 |
| 2 | O1-C2-O3-H15 1°; O1-C2-N4-S5 1°; C2-N4-S5-H16 -75°; C2-N4-C6-C7 -59°; C8-C9-N10-O11 1° | 0.60 |
| 3 | O1-C2-O3-H15 -179°; O1-C2-N4-S5 -175°; C2-N4-S5-H16 86°; C2-N4-C6-C7 47°; C8-C9-N10-O11 179° | 1.54 |